**Isomers of C5H10O2S, computed (gas phase, 298.15 K, ±0.8 kJ/mol)**

isomer: ΔH relative to the lowest isomer listed (kJ/mol)
CO/C(C)=C\[S@](C)=O: 18
CO/C(C)=C/[S@](C)=O: 0